Relaxed molecules, computed positions (Å). Atoms in the order of the SMILES, hydrogens last

Positions:
C1 -1.381 -1.269 -0.143
S2 0.053 -0.684 -1.051
O3 1.210 -1.479 -0.584
C4 0.125 0.908 -0.200
C5 1.392 1.281 0.416
O6 0.265 0.862 1.204
H7 -1.134 -1.254 0.916
H8 -2.231 -0.623 -0.361
H9 -1.579 -2.281 -0.485
H10 -0.560 1.651 -0.599
H11 1.645 2.329 0.505
H12 2.196 0.559 0.382

Bonds of each atom but hydrogen, with their lengths:
C1: S2 1.795, H7 1.088, H8 1.090, H9 1.086
S2: C1 1.795, O3 1.479, C4 1.807
O3: S2 1.479
C4: S2 1.807, C5 1.457, O6 1.412, H10 1.086
C5: C4 1.457, O6 1.438, H11 1.082, H12 1.081
O6: C4 1.412, C5 1.438

Double bond: S2=O3

SMILES: C[S@](=O)[C@@H]1CO1


Positions:
C1 -2.744 -0.471 -1.716
C2 -1.816 0.095 -1.194
C3 -0.712 0.762 -0.538
C4 -1.066 1.698 0.654
O5 -1.760 2.661 0.806
N6 -0.252 0.982 1.486
C7 0.089 -0.059 0.516
C8 1.550 -0.220 0.256
C9 2.089 -1.507 -0.174
O10 2.240 -1.064 1.177
H11 -3.565 -0.959 -2.178
H12 -0.066 1.267 -1.257
H13 -0.124 1.028 2.483
H14 -0.366 -1.024 0.738
H15 2.085 0.689 -0.002
H16 1.414 -2.343 -0.306
H17 3.003 -1.535 -0.751

Bonds of each atom but hydrogen, with their lengths:
C1: C2 1.206, H11 1.061
C2: C1 1.206, C3 1.447
C3: C2 1.447, C4 1.556, C7 1.558, H12 1.091
C4: C3 1.556, O5 1.197, N6 1.367
O5: C4 1.197
N6: C4 1.367, C7 1.463, H13 1.006
C7: C3 1.558, N6 1.463, C8 1.493, H14 1.090
C8: C7 1.493, C9 1.460, O10 1.427, H15 1.086
C9: C8 1.460, O10 1.430, H16 1.083, H17 1.081
O10: C8 1.427, C9 1.430

Double bond: C4=O5
Triple bond: C1#C2

SMILES: C#C[C@H]1C(=O)N[C@@H]1[C@@H]1CO1